Bond strengths (computed, gas phase, 298.15 K, some bonds left out, ±0.019 eV):

F[SiH2]OCC1CC1

{"bond": "C-H", "radicals_formed": "F[SiH2]O[CH]C1CC1 + hydrogen atom ([H])", "bond_dissociation_enthalpy_ev": 4.087}
{"bond": "C-O", "radicals_formed": "[O][SiH2]F + [CH2]C1CC1", "bond_dissociation_enthalpy_ev": 4.100}
{"bond": "Si-H", "radicals_formed": "F[SiH]OCC1CC1 + hydrogen atom ([H])", "bond_dissociation_enthalpy_ev": 4.155}
{"bond": "C-C", "radicals_formed": "[CH2]O[SiH2]F + [CH]1CC1", "bond_dissociation_enthalpy_ev": 4.221}
{"bond": "C-H", "radicals_formed": "F[SiH2]OC[C]1CC1 + hydrogen atom ([H])", "bond_dissociation_enthalpy_ev": 4.667}
{"bond": "C-H", "radicals_formed": "F[SiH2]OCC1[CH]C1 + hydrogen atom ([H])", "bond_dissociation_enthalpy_ev": 4.742}
{"bond": "O-Si", "radicals_formed": "F[SiH2] + [O]CC1CC1", "bond_dissociation_enthalpy_ev": 5.276}
{"bond": "F-Si", "radicals_formed": "fluorine atom ([F]) + [SiH2]OCC1CC1", "bond_dissociation_enthalpy_ev": 6.955}

PC=CC1CCC1

{"bond": "P-H", "radicals_formed": "[PH]C=CC1CCC1 + hydrogen atom ([H])", "bond_dissociation_enthalpy_ev": 3.289}
{"bond": "C-P", "radicals_formed": "[PH2] + [CH]=CC1CCC1", "bond_dissociation_enthalpy_ev": 3.549}
{"bond": "C-H", "radicals_formed": "PC=C[C]1CCC1 + hydrogen atom ([H])", "bond_dissociation_enthalpy_ev": 3.609}
{"bond": "C-C", "radicals_formed": "[CH]=CP + [CH]1CCC1", "bond_dissociation_enthalpy_ev": 4.359}
{"bond": "C-H", "radicals_formed": "PC=CC1C[CH]C1 + hydrogen atom ([H])", "bond_dissociation_enthalpy_ev": 4.373}
{"bond": "C-H", "radicals_formed": "PC=CC1[CH]CC1 + hydrogen atom ([H])", "bond_dissociation_enthalpy_ev": 4.397}
{"bond": "C-H", "radicals_formed": "P[C]=CC1CCC1 + hydrogen atom ([H])", "bond_dissociation_enthalpy_ev": 4.451}
{"bond": "C-H", "radicals_formed": "PC=[C]C1CCC1 + hydrogen atom ([H])", "bond_dissociation_enthalpy_ev": 4.623}

CC1=CCC1

{"bond": "C-H", "radicals_formed": "[CH2]C1=CCC1 + hydrogen atom ([H])", "bond_dissociation_enthalpy_ev": 3.776}
{"bond": "C-H", "radicals_formed": "CC1=C[CH]C1 + hydrogen atom ([H])", "bond_dissociation_enthalpy_ev": 3.965}
{"bond": "C-H", "radicals_formed": "CC1=CC[CH]1 + hydrogen atom ([H])", "bond_dissociation_enthalpy_ev": 3.972}
{"bond": "C-C", "radicals_formed": "methyl radical ([CH3]) + [C]1=CCC1", "bond_dissociation_enthalpy_ev": 4.529}

CC(C)C1CCCC1N

{"bond": "C-N", "radicals_formed": "CC(C)C1[CH]CCC1 + amino radical ([NH2])", "bond_dissociation_enthalpy_ev": 3.635}
{"bond": "C-C", "radicals_formed": "isopropyl radical (C[CH]C) + NC1[CH]CCC1", "bond_dissociation_enthalpy_ev": 3.683}
{"bond": "C-C", "radicals_formed": "methyl radical ([CH3]) + C[CH]C1CCCC1N", "bond_dissociation_enthalpy_ev": 3.810}
{"bond": "C-H", "radicals_formed": "CC(C)C1CCC[C]1N + hydrogen atom ([H])", "bond_dissociation_enthalpy_ev": 3.926}
{"bond": "C-H", "radicals_formed": "CC(C)[C]1CCCC1N + hydrogen atom ([H])", "bond_dissociation_enthalpy_ev": 4.140}
{"bond": "C-H", "radicals_formed": "CC(C)C1C[CH]CC1N + hydrogen atom ([H])", "bond_dissociation_enthalpy_ev": 4.197}
{"bond": "C-H", "radicals_formed": "C[C](C)C1CCCC1N + hydrogen atom ([H])", "bond_dissociation_enthalpy_ev": 4.204}
{"bond": "C-H", "radicals_formed": "CC(C)C1[CH]CCC1N + hydrogen atom ([H])", "bond_dissociation_enthalpy_ev": 4.210}
{"bond": "C-H", "radicals_formed": "CC(C)C1CC[CH]C1N + hydrogen atom ([H])", "bond_dissociation_enthalpy_ev": 4.229}
{"bond": "N-H", "radicals_formed": "CC(C)C1CCCC1[NH] + hydrogen atom ([H])", "bond_dissociation_enthalpy_ev": 4.314}
{"bond": "C-H", "radicals_formed": "[CH2]C(C)C1CCCC1N + hydrogen atom ([H])", "bond_dissociation_enthalpy_ev": 4.421}

C=CCC=COCC=C

{"bond": "C-O", "radicals_formed": "C=CCC=C[O] + allyl radical ([CH2]C=C)", "bond_dissociation_enthalpy_ev": 2.043}
{"bond": "C-H", "radicals_formed": "C=C[CH]C=COCC=C + hydrogen atom ([H])", "bond_dissociation_enthalpy_ev": 3.336}
{"bond": "C-H", "radicals_formed": "C=C[CH]OC=CCC=C + hydrogen atom ([H])", "bond_dissociation_enthalpy_ev": 3.576}
{"bond": "C-C", "radicals_formed": "vinyl radical ([CH]=C) + [CH2]C=COCC=C", "bond_dissociation_enthalpy_ev": 3.667}
{"bond": "C-C", "radicals_formed": "allyl radical ([CH2]C=C) + [CH]=COCC=C", "bond_dissociation_enthalpy_ev": 3.762}
{"bond": "C-C", "radicals_formed": "[CH2]OC=CCC=C + vinyl radical ([CH]=C)", "bond_dissociation_enthalpy_ev": 4.267}
{"bond": "C-O", "radicals_formed": "[CH]=CCC=C + C=CC[O]", "bond_dissociation_enthalpy_ev": 4.360}
{"bond": "C-H", "radicals_formed": "C=[C]CC=COCC=C + hydrogen atom ([H])", "bond_dissociation_enthalpy_ev": 4.684}
{"bond": "C-H", "radicals_formed": "C=[C]COC=CCC=C + hydrogen atom ([H])", "bond_dissociation_enthalpy_ev": 4.726}
{"bond": "C-H", "radicals_formed": "C=CCC=[C]OCC=C + hydrogen atom ([H])", "bond_dissociation_enthalpy_ev": 4.739}
{"bond": "C-H", "radicals_formed": "C=CC[C]=COCC=C + hydrogen atom ([H])", "bond_dissociation_enthalpy_ev": 4.773}
{"bond": "C-H", "radicals_formed": "[CH]=CCC=COCC=C + hydrogen atom ([H])", "bond_dissociation_enthalpy_ev": 4.820}
{"bond": "C-H", "radicals_formed": "[CH]=CCOC=CCC=C + hydrogen atom ([H])", "bond_dissociation_enthalpy_ev": 4.837}